**Isomers, calculated (isolated molecules, 298.15 K)**

C5H9ClO (±0.17 kcal/mol)

isomer	enthalpy above the lowest of these (kcal/mol)
C[C@@H]1C[C@@H](Cl)CO1	0.0
C[C@@H]1C[C@H](Cl)CO1	0.5

C4H5FN2O2 (±0.4 kcal/mol)

isomer	enthalpy above the lowest of these (kcal/mol)
N#CC[C@@H](NF)C(=O)O	0.0
N#C[C@@H](CCF)[N+](=O)[O-]	34.4

C12H20N2O (±0.2 kcal/mol)

isomer	enthalpy above the lowest of these (kcal/mol)
CC(C)[C@@H]1Oc2c[nH]cc2CC[C@]1(C)N	0.0
CC(C)[C@@H]1Oc2c[nH]cc2CC[C@@]1(C)N	1.4

C16H20N2O6 (±0.3 kcal/mol)

isomer	enthalpy above the lowest of these (kcal/mol)
CC(=O)[C@@]1(O)CN[C@@]2(C)OC[C@]21C(=O)O[C@@H]1CCCc2ncoc21	0.0
CC(=O)[C@@]1(O)CN[C@@]2(C)OC[C@]21C(=O)O[C@H]1CCCc2ncoc21	0.8
CC(=O)[C@@]1(O)CN[C@@]2(C)OC[C@@]21C(=O)O[C@@H]1CCCc2ncoc21	48.9

C9H14N4O2S (±0.3 kcal/mol)

isomer	enthalpy above the lowest of these (kcal/mol)
c1nc(O[C@@H]2OC[C@@H]3CCCN[C@H]3S2)n[nH]1	0.0
c1nc(O[C@@H]2OC[C@@H]3CCCN[C@@H]3S2)n[nH]1	1.9
c1nc(O[C@@H]2OC[C@H]3CCCN[C@@H]3S2)n[nH]1	2.2
c1nc(O[C@@H]2OC[C@H]3CCCN[C@H]3S2)n[nH]1	3.4

C11H14ClNO2 (±0.7 kcal/mol)

isomer	enthalpy above the lowest of these (kcal/mol)
NC[C@@H](CCC(=O)O)c1ccc(Cl)cc1	0.0
CC(=O)OCC[C@@H](Cl)c1ccc(N)cc1	1.4
C[C@@H](CN)OC(=O)Cc1ccc(Cl)cc1	6.5
CC(=O)N[C@@H](Cl)CCOc1ccccc1	9.6
COCCN(C=O)Cc1ccc(Cl)cc1	26.0
CN(C)CC(=O)[C@@H](O)c1ccc(Cl)cc1	29.8
CO/C(Cc1ccc(Cl)cc1)=N/CCO	31.0
COC/C(=N\Cc1ccc(Cl)cc1)OC	44.5